## Computed reaction enthalpies from bond strengths (isolated molecules, 298.15 K, bond dissociation enthalpies in kJ/mol, ±2 kJ/mol)

C=CC=CCSC + methane, C -> C=CC=CCC + methanethiol, CS: ΔH 13 kJ/mol
  broken: C-S in C=CC=CCSC 227, C-H in methane, C 438
  formed: C-C in C=CC=CCC 292, S-H in methanethiol, CS 360

C=C(C)C(CO)CCO + chloromethane, CCl -> methane, C + C=C(C)C(Cl)(CO)CCO: ΔH -33 kJ/mol
  broken: H-C in C=C(C)C(CO)CCO 355, C-Cl in chloromethane, CCl 350
  formed: H-C in methane, C 438, C-Cl in C=C(C)C(Cl)(CO)CCO 300